## Electron affinities of radicals (computed, gas phase, 298.15 K, ±2 kJ/mol)

radical: anion; electron affinity (kJ/mol)
[C]#CC1CCN(O)C(=O)C1: [C-]#CC1CCN(O)C(=O)C1; 323.7
C#CC1CCN([O])C(=O)C1: C#CC1CCN([O-])C(=O)C1; 162.1
C#CC1[CH]C(=O)N(O)CC1: C#CC1[CH-]C(=O)N(O)CC1; 199.0